## Conformers of COCCCCc1ccc(OC)cc1 (computed, isolated molecules, atoms numbered as in the SMILES, hydrogens last, machine-learned potential, ±0.4 kJ/mol)

conformer: shape | relative energy (kJ/mol)
1: C1-O2-C3-C4 178°; O2-C3-C4-C5 -64°; C3-C4-C5-C6 -180°; C4-C5-C6-C7 62°; C5-C6-C7-C8 -107° | 0.0
2: C1-O2-C3-C4 180°; O2-C3-C4-C5 55°; C3-C4-C5-C6 59°; C4-C5-C6-C7 59°; C5-C6-C7-C8 63° | 0.7
3: C1-O2-C3-C4 -178°; O2-C3-C4-C5 65°; C3-C4-C5-C6 -176°; C4-C5-C6-C7 -179°; C5-C6-C7-C8 100° | 1.5
4: C1-O2-C3-C4 179°; O2-C3-C4-C5 -178°; C3-C4-C5-C6 180°; C4-C5-C6-C7 65°; C5-C6-C7-C8 -102° | 1.9
5: C1-O2-C3-C4 -180°; O2-C3-C4-C5 73°; C3-C4-C5-C6 -73°; C4-C5-C6-C7 -63°; C5-C6-C7-C8 100° | 2.8